# Calculated conformers of O[C@H](CCc1cccnc1)c1ccccc1 (gas phase, atoms numbered as in the SMILES, hydrogens last, from a machine-learned potential, ±0.4 kJ/mol)

conformer: shape, ΔE (kJ/mol)
- 1: H17-O1-C2-C3 172°; O1-C2-C3-C4 57°; C2-C3-C4-C5 60°; C3-C4-C5-C6 -94°; O1-C2-C11-C12 -139°, 0.00
- 2: H17-O1-C2-C3 177°; O1-C2-C3-C4 58°; C2-C3-C4-C5 61°; C3-C4-C5-C6 80°; O1-C2-C11-C12 -143°, 0.10
- 3: H17-O1-C2-C3 176°; O1-C2-C3-C4 180°; C2-C3-C4-C5 -60°; C3-C4-C5-C6 -60°; O1-C2-C11-C12 55°, 0.89
- 4: H17-O1-C2-C3 173°; O1-C2-C3-C4 61°; C2-C3-C4-C5 -177°; C3-C4-C5-C6 -86°; O1-C2-C11-C12 -137°, 3.92
- 5: H17-O1-C2-C3 172°; O1-C2-C3-C4 175°; C2-C3-C4-C5 179°; C3-C4-C5-C6 75°; O1-C2-C11-C12 -133°, 4.33